# Electron affinities of radicals, calculated (isolated molecules, 298.15 K, ±2 kJ/mol)

radical,anion,electron affinity (kJ/mol)
CSc1cccc(C[CH]C(C)=O)c1,CSc1cccc(C[CH-]C(C)=O)c1,202
[CH2]C(=O)CCc1cccc(SC)c1,[CH2-]C(=O)CCc1cccc(SC)c1,215